Tautomeric equilibria, computed (gas phase, 298.15 K, from a machine-learned potential, ±1.7 kJ/mol):

tautomer A: tautomer B, ΔH (A to B) (kJ/mol), ΔG (A to B) (kJ/mol)
CC(=O)OCSCC#N: C=C(O)OCSCC#N, 115, 113
CC(=O)OCSCC=O: C=C(O)OCSCC=O, 110, 113
CC(=O)OCSCC=O: C=C(O)OCSC=CO, 126, 127
CC(=O)OCSCC=O: CC(=O)OCSC=CO, 18, 19
CC(=O)OCSCF: C=C(O)OCSCF, 113, 114